Calculated isomers (gas phase, 298.15 K)

**C14H18N4S (±0.8 kcal/mol)**

isomer                                    relative enthalpy (kcal/mol)
Cc1cnnc(S)c1C#CN1C[C@@H]2CCCC[C@@H]2N1    65.0
CC[C@@H]1CC[C@@H](/C=N/c2ccc3nnsc3c2)NC1  7.3
CC(C)(CCN)c1ccc(/C=C/c2nnsn2)cc1          7.2
c1cc2c(c(SCc3nnn[nH]3)c1)CCCCCC2          7.1
CCc1sccc1/C(=C\c1cnc(N)cn1)N(C)C          0.0

**C11H10O (±0.5 kcal/mol)**

isomer              relative enthalpy (kcal/mol)
CC#C/C=C/Oc1ccccc1  10.2
O=CCC#CCc1ccccc1    0.0

**C14H20N4O3S (±0.3 kcal/mol)**

isomer                                               relative enthalpy (kcal/mol)
COC(=O)Cn1cnc([C@@H](O[C@H]2CCS[C@H]2C#N)C(C)C)n1    2.5
COC(=O)Cn1cnc([C@@H](O[C@@H]2CCS[C@@H]2C#N)C(C)C)n1  2.1
COC(=O)Cn1cnc([C@@H](O[C@H]2CCS[C@@H]2C#N)C(C)C)n1   2.6
COC(=O)Cn1cnc([C@@H](O[C@@H]2CCS[C@H]2C#N)C(C)C)n1   0.0

**C10H19NS (±0.2 kcal/mol)**

isomer                             relative enthalpy (kcal/mol)
CC(C)[C@@H]1SCC[C@H]2CCN[C@@H]21   3.9
CC(C)[C@@H]1SCC[C@@H]2CCN[C@@H]21  0.1
CC(C)[C@@H]1SCC[C@H]2CCN[C@H]21    1.8
CC(C)[C@@H]1SCC[C@@H]2CCN[C@H]21   0.0

**C17H31NO4S2 (±0.3 kcal/mol)**

isomer                                                                  relative enthalpy (kcal/mol)
CO[C@@H]1C[C@@H](C(C)(C)C)C[C@@H](C(=O)[C@@H]2CCCS2)C[C@H]1S(N)(=O)=O   0.6
CO[C@@H]1C[C@H](C(C)(C)C)C[C@@H](C(=O)[C@@H]2CCCS2)C[C@@H]1S(N)(=O)=O   1.6
CO[C@@H]1C[C@@H](C(C)(C)C)C[C@@H](C(=O)[C@H]2CCCS2)C[C@H]1S(N)(=O)=O    0.0
CO[C@@H]1C[C@@H](C(C)(C)C)C[C@@H](C(=O)[C@@H]2CCCS2)C[C@@H]1S(N)(=O)=O  1.2

**C12H17OP (±0.6 kcal/mol)**

isomer                      relative enthalpy (kcal/mol)
COC/C=C/c1cccc(P(C)C)c1     39.8
COCc1cccc(/C=C/P(C)C)c1     38.2
CP(C)(=O)c1cccc(CC2CC2)c1   0.0
CP(C)C[C@@H](CC=O)c1ccccc1  19.8